# Conformers, calculated (gas phase, atoms numbered as in the SMILES, hydrogens last, ±0.4 kJ/mol)

## CC#C[C@@H]1C(=O)NC(=O)[C@H]1c1ccc(C)cc1

conformer: shape | relative energy (kJ/mol)
1: C8-C10-C11-C12 44° | 0.0
2: C8-C10-C11-C12 35° | 0.1
3: C8-C10-C11-C12 -145° | 0.1
4: C8-C10-C11-C12 47° | 0.1
5: C8-C10-C11-C12 35° | 0.1

## CC(=O)[C@@H]1C(=O)NC(=O)[C@@H]1C

1: C1-C2-C4-C5 -97° | 0.0
2: C1-C2-C4-C5 26° | 3.3

## CC(=O)[C@@H]1C(=O)NC(=O)[C@H]1C1CC1

1: C1-C2-C4-C5 -73°; C8-C10-C11-C12 -87° | 0.0
2: C1-C2-C4-C5 -75°; C8-C10-C11-C12 -38° | 3.0
3: C1-C2-C4-C5 -76°; C8-C10-C11-C12 155° | 3.8